## Enthalpies of homolysis, calculated (isolated molecules, 298.15 K, ±2 kJ/mol)

### C1CCC23CSSC2CCSC3C1

bond: radicals formed; enthalpy of homolysis (kJ/mol)
C-H: C1CCC23CSS[C]2CCSC3C1 + [H] (hydrogen atom); 374
C-H: [CH]1SSC2CCSC3CCCCC132 + [H] (hydrogen atom); 377
C-H: C1CCC23CSSC2CCS[C]3C1 + [H] (hydrogen atom); 383
C-H: [CH]1CC2SSCC23CCCCC3S1 + [H] (hydrogen atom); 389
C-H: [CH]1CCC2SCCC3SSCC23C1 + [H] (hydrogen atom); 410
C-H: [CH]1CCC23CSSC2CCSC3C1 + [H] (hydrogen atom); 414
C-H: [CH]1CCCC2SCCC3SSCC123 + [H] (hydrogen atom); 414
C-H: [CH]1CSC2CCCCC23CSSC13 + [H] (hydrogen atom); 415
C-H: [CH]1CCCC23CSSC2CCSC13 + [H] (hydrogen atom); 416

### C#CCc1ccncc1

C-H: C#C[CH]c1ccncc1 + [H] (hydrogen atom); 333
C-C: C#C[CH2] + [c]1ccncc1; 376
C-H: C#CCc1c[c]ncc1 + [H] (hydrogen atom); 446
C-C: [C]#C + [CH2]c1ccncc1; 469
C-H: C#CCc1[c]cncc1 + [H] (hydrogen atom); 475
C-H: [C]#CCc1ccncc1 + [H] (hydrogen atom); 556

### CN(C)C[Si](C)(C)NC(=O)c1oc(Cl)nc1NCCN

C-N: [CH3] (methyl radical) + C[N]C[Si](C)(C)NC(=O)c1oc(Cl)nc1NCCN; 310
C-N: C[N]C + [CH2][Si](C)(C)NC(=O)c1oc(Cl)nc1NCCN; 311
C-C: [CH2]Nc1nc(Cl)oc1C(=O)N[Si](C)(C)CN(C)C + [CH2]N; 318
C-N: CN(C)C[Si](C)(C)NC(=O)c1oc(Cl)nc1[NH] + [CH2]CN; 328
C-Si: [CH2]N(C)C + C[Si](C)NC(=O)c1oc(Cl)nc1NCCN; 338
N-H: CN(C)C[Si](C)(C)NC(=O)c1oc(Cl)nc1[N]CCN + [H] (hydrogen atom); 358
C-H: CN(C)[CH][Si](C)(C)NC(=O)c1oc(Cl)nc1NCCN + [H] (hydrogen atom); 361
C-N: [CH2]CNc1nc(Cl)oc1C(=O)N[Si](C)(C)CN(C)C + [NH2] (amino radical); 365
C-H: CN(C)C[Si](C)(C)NC(=O)c1oc(Cl)nc1N[CH]CN + [H] (hydrogen atom); 379
C-H: CN(C)C[Si](C)(C)NC(=O)c1oc(Cl)nc1NC[CH]N + [H] (hydrogen atom); 391
C-H: [CH2]N(C)C[Si](C)(C)NC(=O)c1oc(Cl)nc1NCCN + [H] (hydrogen atom); 393
C-Si: CN(C)C[Si](C)NC(=O)c1oc(Cl)nc1NCCN + [CH3] (methyl radical); 395
C-Cl: CN(C)C[Si](C)(C)NC(=O)c1o[c]nc1NCCN + [Cl] (chlorine atom); 416
C-H: [CH2][Si](C)(CN(C)C)NC(=O)c1oc(Cl)nc1NCCN + [H] (hydrogen atom); 418
N-H: CN(C)C[Si](C)(C)NC(=O)c1oc(Cl)nc1NCC[NH] + [H] (hydrogen atom); 419
C-N: CN(C)C[Si](C)(C)[NH] + NCCNc1nc(Cl)oc1[C]=O; 448
C-C: CN(C)C[Si](C)(C)N[C]=O + NCCNc1[c]oc(Cl)n1; 449
N-H: CN(C)C[Si](C)(C)[N]C(=O)c1oc(Cl)nc1NCCN + [H] (hydrogen atom); 457
C-N: CN(C)C[Si](C)(C)NC(=O)c1[c]nc(Cl)o1 + [NH]CCN; 483
N-Si: CN(C)C[Si](C)C + [NH]C(=O)c1oc(Cl)nc1NCCN; 493

### O=S(=O)(NC1CCCNCC1)c1cccc2ccnnc12

N-S: O=[S](=O)c1cccc2ccnnc12 + [NH]C1CCCNCC1; 328
C-S: O=[S](=O)NC1CCCNCC1 + [c]1cccc2ccnnc12; 360
C-H: O=S(=O)(NC1CC[CH]NCC1)c1cccc2ccnnc12 + [H] (hydrogen atom); 379
C-N: [NH]S(=O)(=O)c1cccc2ccnnc12 + [CH]1CCCNCC1; 379
C-H: O=S(=O)(NC1C[CH]NCCC1)c1cccc2ccnnc12 + [H] (hydrogen atom); 382
C-H: O=S(=O)(N[C]1CCCNCC1)c1cccc2ccnnc12 + [H] (hydrogen atom); 382
N-H: O=S(=O)(NC1CCC[N]CC1)c1cccc2ccnnc12 + [H] (hydrogen atom); 390
C-H: O=S(=O)(NC1C[CH]CNCC1)c1cccc2ccnnc12 + [H] (hydrogen atom); 399
C-H: O=S(=O)(NC1[CH]CCNCC1)c1cccc2ccnnc12 + [H] (hydrogen atom); 406
C-H: O=S(=O)(NC1[CH]CNCCC1)c1cccc2ccnnc12 + [H] (hydrogen atom); 407
N-H: O=S(=O)([N]C1CCCNCC1)c1cccc2ccnnc12 + [H] (hydrogen atom); 430
C-H: O=S(=O)(NC1CCCNCC1)c1cccc2c[c]nnc12 + [H] (hydrogen atom); 464
C-H: O=S(=O)(NC1CCCNCC1)c1cccc2[c]cnnc12 + [H] (hydrogen atom); 467
C-H: O=S(=O)(NC1CCCNCC1)c1c[c]cc2ccnnc12 + [H] (hydrogen atom); 474
C-H: O=S(=O)(NC1CCCNCC1)c1cc[c]c2ccnnc12 + [H] (hydrogen atom); 475
C-H: O=S(=O)(NC1CCCNCC1)c1[c]ccc2ccnnc12 + [H] (hydrogen atom); 482

### CP(C)c1nonc1C(F)F

C-P: [CH3] (methyl radical) + C[P]c1nonc1C(F)F; 302
C-P: C[P]C + FC(F)c1[c]non1; 400
C-H: CP(C)c1nonc1[C](F)F + [H] (hydrogen atom); 408
C-H: [CH2]P(C)c1nonc1C(F)F + [H] (hydrogen atom); 416
C-F: CP(C)c1nonc1[CH]F + [F] (fluorine atom); 456
C-C: CP(C)c1[c]non1 + F[CH]F; 462

### O=C(O)CC(=O)OCCO

C-C: O=[C]O + [CH2]C(=O)OCCO; 370
C-C: [CH2]C(=O)O + O=[C]OCCO; 374
C-C: [CH2]OC(=O)CC(=O)O + [CH2]O; 377
C-H: O=C(O)CC(=O)OC[CH]O + [H] (hydrogen atom); 391
C-O: [O]C(=O)CC(=O)O + [CH2]CO; 395
C-H: O=C(O)[CH]C(=O)OCCO + [H] (hydrogen atom); 401
C-O: [CH2]COC(=O)CC(=O)O + [OH] (hydroxyl radical); 407
C-H: O=C(O)CC(=O)O[CH]CO + [H] (hydrogen atom); 423
C-O: O=[C]CC(=O)O + [O]CCO; 429
O-H: [O]CCOC(=O)CC(=O)O + [H] (hydrogen atom); 454
C-O: O=[C]CC(=O)OCCO + [OH] (hydroxyl radical); 462
O-H: [O]C(=O)CC(=O)OCCO + [H] (hydrogen atom); 468